Isomers (computed, isolated molecules, 298.15 K, machine-learned potential, ±1.1 kJ/mol):

C13H15F3N4O2S:

isomer: ΔH relative to the lowest isomer listed (kJ/mol)
COc1nncn1C#C[C@@H]1[C@H](N(C)C(F)F)CS[C@]1(F)C(C)=O: 10
COc1nncn1C#C[C@@H]1[C@@H](N(C)C(F)F)CS[C@@]1(F)C(C)=O: 0
COc1nncn1C#C[C@@H]1[C@@H](N(C)C(F)F)CS[C@]1(F)C(C)=O: 5
COc1nncn1C#C[C@@H]1[C@H](N(C)C(F)F)CS[C@@]1(F)C(C)=O: 6

C6H9F3O:

OC[C@@H]1CC[C@@H]1C(F)(F)F: 8
OC[C@@H]1CC[C@H]1C(F)(F)F: 0